Computed conformers (gas phase, atoms numbered as in the SMILES, hydrogens last, from a machine-learned potential, ±0.1 kcal/mol):

O=C(O)/C=C/[C@@H](O)OC(F)(F)F:

| conformer | shape | relative energy (kcal/mol) |
| --- | --- | --- |
| 1 | O1-C2-O3-H13 0°; O1-C2-C4-C5 -2°; C4-C5-C6-O7 7°; C5-C6-O7-H17 -171°; C5-C6-O8-C9 150° | 0.00 |
| 2 | O1-C2-O3-H13 0°; O1-C2-C4-C5 178°; C4-C5-C6-O7 8°; C5-C6-O7-H17 -171°; C5-C6-O8-C9 150° | 0.34 |
| 3 | O1-C2-O3-H13 0°; O1-C2-C4-C5 2°; C4-C5-C6-O7 -131°; C5-C6-O7-H17 -170°; C5-C6-O8-C9 151° | 0.37 |
| 4 | O1-C2-O3-H13 0°; O1-C2-C4-C5 0°; C4-C5-C6-O7 -125°; C5-C6-O7-H17 51°; C5-C6-O8-C9 147° | 0.41 |
| 5 | O1-C2-O3-H13 0°; O1-C2-C4-C5 178°; C4-C5-C6-O7 14°; C5-C6-O7-H17 56°; C5-C6-O8-C9 148° | 0.89 |

O=C(O)/C=C/[C@@H](O)S:

| conformer | shape | relative energy (kcal/mol) |
| --- | --- | --- |
| 1 | O1-C2-O3-H9 0°; O1-C2-C4-C5 0°; C4-C5-C6-O7 -7°; C5-C6-O7-H13 168°; C5-C6-S8-H14 -55° | 0.00 |
| 2 | O1-C2-O3-H9 0°; O1-C2-C4-C5 179°; C4-C5-C6-O7 -7°; C5-C6-O7-H13 168°; C5-C6-S8-H14 -55° | 0.36 |
| 3 | O1-C2-O3-H9 0°; O1-C2-C4-C5 0°; C4-C5-C6-O7 -2°; C5-C6-O7-H13 77°; C5-C6-S8-H14 168° | 0.86 |
| 4 | O1-C2-O3-H9 0°; O1-C2-C4-C5 179°; C4-C5-C6-O7 -1°; C5-C6-O7-H13 76°; C5-C6-S8-H14 169° | 1.14 |
| 5 | O1-C2-O3-H9 0°; O1-C2-C4-C5 -2°; C4-C5-C6-O7 128°; C5-C6-O7-H13 166°; C5-C6-S8-H14 -55° | 1.48 |